Geometry and vibrations (calculated, gas phase, Å, at the energy minimum):

O=C1[C@@H](CO)CC[C@@H]1c1cccs1, C10H12O2S:

25
O=C1[C@@H](CO)CC[C@@H]1c1cccs1
O 0.9297 1.0796 1.3129
C 0.6922 0.1164 0.6229
C 1.7073 -0.9233 0.1793
C 2.7524 -1.1866 1.2515
O 3.5594 -0.0565 1.4944
C 0.8404 -2.1111 -0.2348
C -0.4162 -1.4595 -0.8221
C -0.7030 -0.2880 0.1218
C -1.4998 0.8521 -0.4136
C -2.4018 1.6293 0.2573
C -2.9215 2.6898 -0.5349
C -2.3977 2.7016 -1.7944
S -1.2788 1.4262 -2.0235
H 2.2109 -0.5092 -0.7016
H 2.2488 -1.5175 2.1680
H 3.4176 -1.9879 0.9326
H 2.9577 0.6697 1.6945
H 0.5770 -2.7003 0.6478
H 1.3412 -2.7718 -0.9388
H -0.1958 -1.0810 -1.8229
H -1.2600 -2.1404 -0.9054
H -1.2172 -0.6637 1.0136
H -2.6744 1.4498 1.2865
H -3.6510 3.4049 -0.1884
H -2.6174 3.3774 -2.6030

Vibrational wavenumbers, cm⁻¹: 20, 32, 77, 115, 155, 195, 219, 272, 302, 329, 412, 443, 497, 528, 549, 581, 596, 626, 673, 707, 744, 753, 782, 843, 872, 888, 916, 931, 971, 985, 994, 1062, 1083, 1097, 1102, 1119, 1157, 1176, 1184, 1217, 1229, 1251, 1274, 1296, 1304, 1334, 1352, 1364, 1388, 1402, 1454, 1484, 1497, 1508, 1519, 1582, 1785, 2990, 3019, 3022, 3035, 3048, 3093, 3115, 3120, 3210, 3226, 3256, 3764
Zero-point energy: 127.4 kcal/mol
Entropy at 298.15 K (vibrations below 60 cm^-1 counted as 60): 454.1 J/(mol K)
Rotational constants (GHz): 1.547, 0.408, 0.372

O=C1[C@@H](CO)CC[C@H]1c1ccncc1, C11H13NO2:

27
O=C1[C@@H](CO)CC[C@H]1c1ccncc1
O -2.1525 -0.0086 -0.8357
C -1.1322 -0.6172 -0.6101
C -0.2187 -1.2205 -1.6645
C -0.0991 -0.3169 -2.8831
O -1.3188 -0.2001 -3.5795
C 1.0743 -1.5036 -0.9035
C 0.5950 -1.8452 0.5146
C -0.5424 -0.8595 0.7886
C -0.1377 0.4741 1.3799
C -1.1251 1.3816 1.7628
C -0.7514 2.6083 2.2914
N 0.5177 2.9933 2.4613
C 1.4553 2.1228 2.0893
C 1.1848 0.8690 1.5490
H -0.6828 -2.1618 -1.9781
H 0.2727 0.6645 -2.5652
H 0.6245 -0.7352 -3.5816
H -1.9769 0.0852 -2.9362
H 1.6931 -0.6034 -0.8886
H 1.6598 -2.3026 -1.3526
H 1.3843 -1.8064 1.2618
H 0.1923 -2.8590 0.5196
H -1.3278 -1.2811 1.4161
H -2.1708 1.1375 1.6422
H -1.5076 3.3200 2.5964
H 2.4812 2.4393 2.2285
H 2.0086 0.2255 1.2775

Vibrational wavenumbers, cm⁻¹: 25, 45, 96, 116, 168, 202, 240, 262, 311, 367, 387, 398, 472, 504, 528, 550, 607, 636, 664, 679, 747, 784, 797, 854, 883, 891, 932, 954, 979, 1001, 1005, 1010, 1041, 1072, 1089, 1095, 1115, 1119, 1165, 1174, 1189, 1215, 1218, 1246, 1256, 1270, 1285, 1327, 1336, 1350, 1362, 1373, 1388, 1444, 1452, 1501, 1512, 1520, 1532, 1606, 1642, 1780, 2994, 3028, 3046, 3058, 3078, 3092, 3115, 3120, 3172, 3177, 3206, 3207, 3772
Zero-point energy: 141.3 kcal/mol
Entropy at 298.15 K (vibrations below 60 cm^-1 counted as 60): 452.2 J/(mol K)
Rotational constants (GHz): 1.247, 0.454, 0.410

O=C1[C@@H](Cc2ccccc2)CC[C@@H]1C1CCC1, C16H20O:

37
O=C1[C@@H](Cc2ccccc2)CC[C@@H]1C1CCC1
O -0.7978 -0.1856 -1.9988
C -0.3361 -0.6754 -0.9947
C 1.0421 -1.3260 -0.8927
C 2.1328 -0.5462 -1.6320
C 2.4465 0.7851 -1.0026
C 3.5266 0.9221 -0.1303
C 3.8016 2.1395 0.4836
C 2.9936 3.2427 0.2330
C 1.9173 3.1205 -0.6394
C 1.6470 1.9025 -1.2544
C 1.2223 -1.5632 0.6071
C -0.2055 -1.8018 1.1115
C -1.0367 -0.7654 0.3524
C -2.5188 -1.0344 0.2578
C -3.4608 0.0629 -0.2851
C -4.5032 -0.3801 0.7648
C -3.3505 -1.0302 1.5613
H 0.9254 -2.2978 -1.3882
H 3.0393 -1.1523 -1.6663
H 1.7967 -0.3992 -2.6594
H 4.1601 0.0660 0.0663
H 4.6456 2.2261 1.1538
H 3.2048 4.1906 0.7074
H 1.2904 3.9761 -0.8484
H 0.8131 1.8141 -1.9378
H 1.6283 -0.6643 1.0755
H 1.8980 -2.3885 0.8259
H -0.5392 -2.8061 0.8355
H -0.2983 -1.7065 2.1917
H -0.8804 0.2162 0.8225
H -2.6883 -1.9684 -0.2855
H -3.0633 1.0521 -0.0545
H -3.7274 0.0278 -1.3373
H -5.0912 0.3895 1.2592
H -5.1754 -1.1350 0.3595
H -2.9254 -0.3271 2.2797
H -3.5331 -1.9805 2.0590

Vibrational wavenumbers, cm⁻¹: 15, 34, 63, 72, 85, 114, 129, 174, 197, 239, 275, 315, 350, 368, 409, 414, 473, 506, 540, 559, 611, 628, 648, 708, 719, 737, 774, 790, 800, 820, 866, 890, 901, 914, 936, 938, 947, 957, 966, 990, 992, 1005, 1007, 1018, 1031, 1050, 1070, 1087, 1099, 1119, 1149, 1170, 1172, 1185, 1201, 1203, 1206, 1226, 1237, 1248, 1257, 1258, 1270, 1283, 1286, 1295, 1304, 1321, 1342, 1345, 1349, 1369, 1382, 1407, 1482, 1487, 1488, 1490, 1499, 1510, 1517, 1533, 1631, 1653, 1787, 2981, 3004, 3030, 3036, 3047, 3048, 3049, 3061, 3067, 3095, 3104, 3110, 3110, 3124, 3138, 3166, 3180, 3188, 3196, 3206
Zero-point energy: 202.8 kcal/mol
Entropy at 298.15 K (vibrations below 60 cm^-1 counted as 60): 519.6 J/(mol K)
Rotational constants (GHz): 0.867, 0.266, 0.247

O=C1[C@@H](Cc2ccccc2)CC[C@H]1C1CCC1, C16H20O:

37
O=C1[C@@H](Cc2ccccc2)CC[C@H]1C1CCC1
O -1.3224 -1.6507 -1.7357
C -1.1589 -0.4648 -1.5662
C -2.1374 0.4546 -0.8347
C -2.6752 -0.1643 0.4617
C -1.6023 -0.4071 1.4900
C -1.3072 0.5553 2.4572
C -0.2764 0.3606 3.3705
C 0.4759 -0.8084 3.3315
C 0.1812 -1.7821 2.3831
C -0.8508 -1.5842 1.4717
C -1.3924 1.7866 -0.7245
C -0.4400 1.7879 -1.9300
C 0.0466 0.3393 -2.0214
C 1.1950 0.0509 -1.0612
C 2.5800 0.6712 -1.3580
C 3.2121 -0.6345 -0.8266
C 1.8641 -1.3398 -1.0913
H -2.9790 0.5753 -1.5268
H -3.1589 -1.1075 0.2060
H -3.4382 0.4963 0.8771
H -1.8933 1.4652 2.4955
H -0.0647 1.1176 4.1128
H 1.2769 -0.9633 4.0402
H 0.7537 -2.6992 2.3533
H -1.0729 -2.3411 0.7312
H -0.8152 1.8143 0.2003
H -2.0649 2.6428 -0.7192
H 0.3803 2.4961 -1.8177
H -0.9881 2.0540 -2.8360
H 0.3436 0.0368 -3.0266
H 0.9040 0.2866 -0.0332
H 2.7303 0.7708 -2.4344
H 2.8409 1.6086 -0.8704
H 4.0959 -1.0141 -1.3333
H 3.4136 -0.5639 0.2412
H 1.8254 -1.7604 -2.0964
H 1.5183 -2.0854 -0.3796

Vibrational wavenumbers, cm⁻¹: 24, 48, 77, 83, 92, 123, 136, 185, 194, 239, 262, 350, 358, 373, 410, 416, 475, 513, 545, 591, 619, 628, 657, 678, 717, 760, 776, 789, 796, 825, 866, 877, 888, 914, 936, 937, 944, 960, 979, 985, 992, 1007, 1016, 1022, 1028, 1050, 1070, 1081, 1096, 1115, 1128, 1158, 1172, 1193, 1200, 1202, 1206, 1228, 1236, 1242, 1256, 1262, 1268, 1277, 1288, 1295, 1303, 1321, 1340, 1345, 1350, 1368, 1381, 1397, 1481, 1487, 1488, 1489, 1499, 1512, 1516, 1533, 1630, 1652, 1785, 3011, 3034, 3043, 3048, 3049, 3060, 3062, 3067, 3072, 3097, 3098, 3110, 3112, 3122, 3134, 3167, 3177, 3188, 3194, 3206
Zero-point energy: 203.1 kcal/mol
Entropy at 298.15 K (vibrations below 60 cm^-1 counted as 60): 511.5 J/(mol K)
Rotational constants (GHz): 0.595, 0.457, 0.348

O=C1[C@@H](Cc2ccccc2)CC[C@H]1[C@H]1CO1, C14H16O2:

32
O=C1[C@@H](Cc2ccccc2)CC[C@H]1[C@H]1CO1
O 2.1308 -1.1638 1.0793
C 1.7156 -0.1311 0.6115
C 1.8477 0.2797 -0.8536
C 1.2204 -0.7946 -1.7625
C -0.2648 -0.9492 -1.5730
C -1.1645 -0.2523 -2.3797
C -2.5349 -0.3335 -2.1576
C -3.0275 -1.1233 -1.1246
C -2.1420 -1.8419 -0.3280
C -0.7720 -1.7573 -0.5523
C 1.1954 1.6679 -0.9171
C 0.2389 1.7318 0.2845
C 0.9595 0.9482 1.3810
C 0.0899 0.3907 2.4630
C 0.6166 0.1061 3.7912
O -0.1937 1.2654 3.5595
H 2.9130 0.3196 -1.0877
H 1.7220 -1.7393 -1.5486
H 1.4322 -0.5333 -2.8003
H -0.7884 0.3587 -3.1908
H -3.2163 0.2156 -2.7921
H -4.0920 -1.1884 -0.9501
H -2.5181 -2.4735 0.4648
H -0.0871 -2.3200 0.0689
H 1.9626 2.4364 -0.8127
H 0.6818 1.8458 -1.8603
H 0.0083 2.7509 0.5857
H -0.7006 1.2310 0.0428
H 1.7239 1.5818 1.8468
H -0.7698 -0.1768 2.1196
H 0.1530 -0.6609 4.3968
H 1.6600 0.3096 3.9953

Vibrational wavenumbers, cm⁻¹: 31, 46, 56, 80, 94, 145, 163, 195, 253, 273, 323, 363, 392, 416, 422, 493, 538, 553, 581, 605, 628, 684, 718, 757, 783, 821, 841, 861, 867, 883, 913, 929, 938, 953, 982, 993, 1008, 1015, 1018, 1050, 1065, 1083, 1094, 1108, 1125, 1155, 1162, 1172, 1173, 1191, 1199, 1201, 1216, 1238, 1267, 1283, 1290, 1303, 1314, 1338, 1347, 1358, 1368, 1381, 1460, 1488, 1489, 1496, 1510, 1533, 1537, 1630, 1653, 1788, 3015, 3044, 3049, 3055, 3065, 3097, 3107, 3117, 3121, 3128, 3168, 3177, 3188, 3196, 3208, 3213
Zero-point energy: 169.6 kcal/mol
Entropy at 298.15 K (vibrations below 60 cm^-1 counted as 60): 494.3 J/(mol K)
Rotational constants (GHz): 0.781, 0.431, 0.364

O=C1[C@@H](Cc2ccccc2)CC[C@@H]1c1ccco1, C16H16O2:

34
O=C1[C@@H](Cc2ccccc2)CC[C@@H]1c1ccco1
O -0.7168 1.2105 -1.5114
C -0.5705 0.1490 -0.9614
C 0.5553 -0.8429 -1.2289
C 1.9080 -0.1676 -1.4681
C 2.4687 0.5053 -0.2435
C 3.3929 -0.1519 0.5692
C 3.8934 0.4520 1.7177
C 3.4718 1.7286 2.0718
C 2.5544 2.3959 1.2673
C 2.0582 1.7905 0.1177
C 0.4463 -1.8411 -0.0766
C -1.0544 -1.8896 0.2270
C -1.4889 -0.4226 0.1285
C -2.9234 -0.1664 -0.1171
C -3.8580 0.5964 0.5022
C -5.0643 0.4552 -0.2582
C -4.7658 -0.3813 -1.2790
O -3.4641 -0.7743 -1.2123
H 0.2579 -1.3492 -2.1553
H 2.6160 -0.9159 -1.8269
H 1.7751 0.5671 -2.2631
H 3.7281 -1.1444 0.2946
H 4.6139 -0.0717 2.3303
H 3.8612 2.2028 2.9616
H 2.2297 3.3932 1.5296
H 1.3496 2.3152 -0.5089
H 0.8595 -2.8170 -0.3257
H 0.9855 -1.4601 0.7931
H -1.5772 -2.4695 -0.5350
H -1.2823 -2.3238 1.1978
H -1.2039 0.1030 1.0456
H -3.7026 1.1916 1.3845
H -6.0180 0.9148 -0.0707
H -5.3354 -0.7817 -2.0965

Vibrational wavenumbers, cm⁻¹: 16, 33, 46, 62, 72, 103, 136, 187, 223, 240, 300, 346, 368, 378, 414, 466, 498, 522, 559, 608, 609, 628, 670, 686, 716, 742, 754, 778, 791, 815, 821, 866, 876, 892, 897, 903, 937, 942, 953, 983, 993, 1000, 1008, 1018, 1031, 1047, 1056, 1089, 1099, 1118, 1136, 1172, 1173, 1179, 1184, 1202, 1225, 1231, 1238, 1278, 1280, 1290, 1308, 1320, 1344, 1350, 1360, 1369, 1385, 1422, 1487, 1488, 1501, 1512, 1534, 1553, 1631, 1650, 1654, 1800, 3006, 3036, 3048, 3049, 3060, 3097, 3107, 3122, 3166, 3180, 3189, 3197, 3206, 3258, 3269, 3292
Zero-point energy: 177.0 kcal/mol
Entropy at 298.15 K (vibrations below 60 cm^-1 counted as 60): 519.4 J/(mol K)
Rotational constants (GHz): 0.995, 0.224, 0.210